A relaxed molecule, calculated positions (Å). Atoms in the order of the SMILES, hydrogens last

## C#C[C@@H]1C[C@@H]1C(=O)O

| atom | x (Å) | y (Å) | z (Å) |
| --- | --- | --- | --- |
| C1 | -1.811 | 1.293 | -1.528 |
| C2 | -0.982 | 0.450 | -1.294 |
| C3 | 0.014 | -0.554 | -1.036 |
| C4 | -0.185 | -1.576 | 0.041 |
| C5 | 0.852 | -0.515 | 0.243 |
| C6 | 0.562 | 0.554 | 1.225 |
| O7 | -0.509 | 0.779 | 1.723 |
| O8 | 1.668 | 1.276 | 1.504 |
| H9 | -2.546 | 2.033 | -1.719 |
| H10 | 0.568 | -0.873 | -1.907 |
| H11 | -1.076 | -1.469 | 0.641 |
| H12 | 0.156 | -2.581 | -0.150 |
| H13 | 1.894 | -0.763 | 0.124 |
| H14 | 1.394 | 1.951 | 2.136 |

Bonds of each atom but hydrogen, with their lengths:
C1: C2 1.205, H9 1.060
C2: C1 1.205, C3 1.438
C3: C2 1.438, C4 1.498, C5 1.530, H10 1.080
C4: C3 1.498, C5 1.497, H11 1.080, H12 1.078
C5: C3 1.530, C4 1.497, C6 1.480, H13 1.078
C6: C5 1.480, O7 1.202, O8 1.350
O7: C6 1.202
O8: C6 1.350, H14 0.964

Angles: C1–C2–C3 179°, C2–C3–C4 121°, C2–C3–C5 121°, C4–C3–C5 59°, C3–C4–C5 61°, C3–C5–C4 59°, C3–C5–C6 118°, C4–C5–C6 118°, C5–C6–O7 126°, C5–C6–O8 111°, O7–C6–O8 123°